Conformers (computed, isolated molecules, atoms numbered as in the SMILES, hydrogens last, from a machine-learned potential, ±0.004 eV)

CP(C)[C@@H]1CC[C@@H](OCc2ccncn2)NC1

conformer: shape, energy above the lowest (eV)
1: C1-P2-C4-C5 -170°; C6-C7-O8-C9 -167°; C7-O8-C9-C10 -173°; O8-C9-C10-C11 5°; P2 on C4 equatorial; O8 on C7 equatorial, 0.000
2: C1-P2-C4-C5 -70°; C6-C7-O8-C9 -171°; C7-O8-C9-C10 173°; O8-C9-C10-C11 -3°; P2 on C4 equatorial; O8 on C7 equatorial, 0.001
3: C1-P2-C4-C5 -170°; C6-C7-O8-C9 -166°; C7-O8-C9-C10 83°; O8-C9-C10-C11 13°; P2 on C4 equatorial; O8 on C7 equatorial, 0.006
4: C1-P2-C4-C5 -59°; C6-C7-O8-C9 -170°; C7-O8-C9-C10 174°; O8-C9-C10-C11 -1°; P2 on C4 equatorial; O8 on C7 equatorial, 0.048

CP(C)[C@@H]1CC[C@H](OCc2ccncn2)NC1

1: C1-P2-C4-C5 177°; C6-C7-O8-C9 -59°; C7-O8-C9-C10 104°; O8-C9-C10-C11 8°; P2 on C4 axial; O8 on C7 equatorial, 0.000
2: C1-P2-C4-C5 77°; C6-C7-O8-C9 179°; C7-O8-C9-C10 95°; O8-C9-C10-C11 -118°; P2 on C4 equatorial; O8 on C7 axial, 0.001
3: C1-P2-C4-C5 173°; C6-C7-O8-C9 171°; C7-O8-C9-C10 99°; O8-C9-C10-C11 7°; P2 on C4 axial; O8 on C7 equatorial, 0.020
4: C1-P2-C4-C5 174°; C6-C7-O8-C9 171°; C7-O8-C9-C10 96°; O8-C9-C10-C11 12°; P2 on C4 axial; O8 on C7 equatorial, 0.022
5: C1-P2-C4-C5 67°; C6-C7-O8-C9 172°; C7-O8-C9-C10 177°; O8-C9-C10-C11 -2°, 0.074

CN(CO)C(=O)CF

1: C1-N2-C3-O4 78°; N2-C3-O4-H14 72°; C1-N2-C5-O6 8°; N2-C5-C7-F8 44°, 0.000
2: C1-N2-C3-O4 62°; N2-C3-O4-H14 68°; C1-N2-C5-O6 -2°; N2-C5-C7-F8 -48°, 0.119

C=CC[C@@H](C=C)C[C@@H](S)C=C

1: C1-C2-C3-C4 119°; C2-C3-C4-C5 172°; C3-C4-C5-C6 -118°; C3-C4-C7-C8 175°; C4-C7-C8-S9 175°, 0.000
2: C1-C2-C3-C4 118°; C2-C3-C4-C5 65°; C3-C4-C5-C6 -118°; C3-C4-C7-C8 175°; C4-C7-C8-S9 173°, 0.040
3: C1-C2-C3-C4 111°; C2-C3-C4-C5 56°; C3-C4-C5-C6 108°; C3-C4-C7-C8 167°; C4-C7-C8-S9 172°, 0.075
4: C1-C2-C3-C4 114°; C2-C3-C4-C5 -71°; C3-C4-C5-C6 126°; C3-C4-C7-C8 53°; C4-C7-C8-S9 58°, 0.088
5: C1-C2-C3-C4 -119°; C2-C3-C4-C5 62°; C3-C4-C5-C6 110°; C3-C4-C7-C8 168°; C4-C7-C8-S9 171°, 0.100

C=CC[C@@H](C=C)C[C@H](S)C=C

1: C1-C2-C3-C4 118°; C2-C3-C4-C5 64°; C3-C4-C5-C6 -120°; C3-C4-C7-C8 176°; C4-C7-C8-S9 -61°, 0.000
2: C1-C2-C3-C4 113°; C2-C3-C4-C5 -68°; C3-C4-C5-C6 -119°; C3-C4-C7-C8 56°; C4-C7-C8-S9 -178°, 0.022
3: C1-C2-C3-C4 113°; C2-C3-C4-C5 -65°; C3-C4-C5-C6 -120°; C3-C4-C7-C8 171°; C4-C7-C8-S9 -63°, 0.046
4: C1-C2-C3-C4 119°; C2-C3-C4-C5 64°; C3-C4-C5-C6 -111°; C3-C4-C7-C8 180°; C4-C7-C8-S9 -152°, 0.081
5: C1-C2-C3-C4 120°; C2-C3-C4-C5 177°; C3-C4-C5-C6 -116°; C3-C4-C7-C8 90°; C4-C7-C8-S9 -175°, 0.098

C=Cc1c(CO)coc1C[C@@H](NO)n1cc(SC)c(C(F)F)c1

1: C1-C2-C3-C4 -19°; C3-C4-C5-O6 69°; C4-C5-O6-H29 52°; O8-C9-C10-C11 97°; C9-C10-C11-N12 -165°, 0.000
2: C1-C2-C3-C4 148°; C3-C4-C5-O6 62°; C4-C5-O6-H29 56°; O8-C9-C10-C11 -81°; C9-C10-C11-N12 72°, 0.116
3: C1-C2-C3-C4 2°; C3-C4-C5-O6 178°; C4-C5-O6-H29 179°; O8-C9-C10-C11 -78°; C9-C10-C11-N12 71°, 0.142
4: C1-C2-C3-C4 166°; C3-C4-C5-O6 67°; C4-C5-O6-H29 -176°; O8-C9-C10-C11 106°; C9-C10-C11-N12 -172°, 0.186
5: C1-C2-C3-C4 -153°; C3-C4-C5-O6 60°; C4-C5-O6-H29 53°; O8-C9-C10-C11 78°; C9-C10-C11-N12 -53°, 0.213